Calculated positions (Å) and forces (eV/Å, ±0.009), one bond to hydrogen stretched or pressed. Atoms in the order of the SMILES, hydrogens last

molecule                            bond    relaxed length (Å)  length (Å)  force on H, away from its neighbour (eV/Å)  energy above the relaxed shape (eV)
CC#CCO/C=C\N                        C7–H15  1.079               1.404       -4.853                                      1.061
O=C1N[C@@H]([C@@H]2CO2)[C@H]1B(O)O  N3–H12  1.006               0.927       4.748                                       0.176

**CC#CCO/C=C\N**

atom  x (Å)   y (Å)   z (Å)   Fx (eV/Å)  Fy (eV/Å)  Fz (eV/Å)
C1    2.772   2.402   -0.560  -0.010     -0.003     0.011
C2    2.068   1.125   -0.494  0.004      0.006      -0.007
C3    1.484   0.071   -0.431  0.002      0.001      0.005
C4    0.763   -1.201  -0.351  -0.001     0.020      -0.039
O5    -0.337  -1.161  0.545   -0.061     -0.044     0.070
C6    -1.333  -0.293  0.156   -0.173     0.317      -0.149
C7    -2.593  -0.535  0.520   -3.042     2.628      -1.004
N8    -2.982  -1.608  1.327   -0.278     0.266      -0.072
H9    2.094   3.220   -0.326  0.008      0.000      -0.003
H10   3.596   2.427   0.150   -0.002     -0.002     -0.004
H11   3.174   2.569   -1.558  -0.001     -0.003     -0.001
H12   1.422   -1.978  0.029   0.001      -0.016     0.009
H13   0.420   -1.495  -1.346  0.002      0.000      0.001
H14   -1.033  0.596   -0.380  0.001      -0.011     0.013
H15   -3.591  0.392   0.180   3.465      -3.177     1.204
H16   -2.275  -2.325  1.376   0.081      0.017      -0.029
H17   -3.878  -1.995  1.082   0.008      0.002      -0.006

**O=C1N[C@@H]([C@@H]2CO2)[C@H]1B(O)O**

atom  x (Å)   y (Å)   z (Å)   Fx (eV/Å)  Fy (eV/Å)  Fz (eV/Å)
O1    2.079   1.113   1.461   0.024      -0.009     0.024
C2    1.626   0.577   0.477   -0.086     0.019      -0.132
N3    1.762   -0.670  -0.062  -1.748     3.911      -1.799
C4    0.677   -0.498  -1.033  0.031      0.038      0.021
C5    -0.532  -1.339  -0.740  0.001      0.009      -0.007
C6    -0.874  -1.744  0.620   0.010      -0.003     0.004
O7    -0.257  -2.667  -0.290  0.000      -0.005     -0.005
C8    0.587   0.987   -0.567  0.016      0.025      0.028
B9    -0.726  1.587   0.075   -0.028     -0.003     -0.019
O10   -0.675  2.205   1.282   0.033      0.005      0.009
O11   -1.906  1.496   -0.596  -0.012     0.020      0.030
H12   2.103   -1.450  0.305   1.775      -3.995     1.853
H13   1.000   -0.641  -2.063  -0.004     0.004      0.009
H14   -1.334  -1.263  -1.465  0.010      0.001      0.004
H15   -0.248  -1.438  1.448   -0.004     0.001      0.005
H16   -1.906  -1.962  0.857   -0.008     -0.003     0.001
H17   1.006   1.685   -1.294  -0.006     -0.001     0.002
H18   0.211   2.168   1.667   -0.030     0.000      -0.010
H19   -2.622  1.918   -0.113  0.027      -0.016     -0.016